Bond lengths and angles, computed (gas phase, atoms numbered as in the SMILES, hydrogens last):

O=C(O)[C@H]1CN[C@H]1S(=O)(=O)Nc1[nH]nnc1S

bond	length (Å)
O1=C2	1.207
C2-O3	1.335
C2-C4	1.502
C4-C5	1.542
C5-N6	1.480
N6-C7	1.455
C7-S8	1.797
S8=O9	1.431
S8=O10	1.422
S8-N11	1.642
N11-C12	1.389
C12:N13	1.345
N13:N14	1.353
N14:N15	1.294
N15:C16	1.368
C16-S17	1.745
C7-C4	1.555
C16:C12	1.378
O3-H18	0.967
C4-H19	1.086
C5-H20	1.086
C5-H21	1.091
N6-H22	1.011
C7-H23	1.091
N11-H24	1.020
N13-H25	1.007
S17-H26	1.339

angle	value (degrees)
O1-C2-O3	123.1
O1-C2-C4	125.0
O3-C2-C4	111.8
C2-C4-C5	118.6
C2-C4-C7	119.2
C5-C4-C7	85.8
C4-C5-N6	88.5
C5-N6-C7	91.8
N6-C7-S8	116.0
N6-C7-C4	88.9
S8-C7-C4	116.5
C7-S8-O9	106.1
C7-S8-O10	107.4
C7-S8-N11	107.7

C#CC[SiH2]COC(F)(F)F

bond	length (Å)
C1#C2	1.206
C2-C3	1.455
C3-Si4	1.878
Si4-C5	1.881
C5-O6	1.446
O6-C7	1.339
C7-F8	1.338
C7-F9	1.321
C7-F10	1.337
C1-H11	1.061
C3-H12	1.091
C3-H13	1.091
Si4-H14	1.474
Si4-H15	1.475
C5-H16	1.091
C5-H17	1.091

angle	value (degrees)
C1-C2-C3	176.1
C2-C3-Si4	109.8
C3-Si4-C5	108.2
Si4-C5-O6	106.4
C5-O6-C7	115.0
O6-C7-F8	112.5
O6-C7-F9	108.3
O6-C7-F10	112.7
F8-C7-F9	108.3
F8-C7-F10	106.6
F9-C7-F10	108.4